Bond lengths and angles of N[C@@H](C(=O)NCC(=O)O)c1ccccc1, calculated (gas phase, atoms numbered as in the SMILES, hydrogens last)

bond     length (Å)
N1-C2    1.461
C2-C3    1.530
C3=O4    1.217
C3-N5    1.358
N5-C6    1.431
C6-C7    1.514
C7=O8    1.201
C7-O9    1.345
C2-C10   1.513
C10:C11  1.394
C11:C12  1.389
C12:C13  1.391
C13:C14  1.389
C14:C15  1.392
C15:C10  1.393

angle        value (degrees)
N1-C2-C3     110.0
N1-C2-C10    111.4
C3-C2-C10    108.7
C2-C3-O4     121.7
C2-C3-N5     114.4
O4-C3-N5     123.8
C3-N5-C6     119.3
N5-C6-C7     111.9
C6-C7-O8     125.5
C6-C7-O9     110.9
O8-C7-O9     123.6
C2-C10-C11   119.1
C2-C10-C15   121.6
C11-C10-C15  119.3